Distorted molecules: calculated positions (Å) and forces (eV/Å, ±0.009); atoms in the order of the SMILES, hydrogens last

CS(=O)(=O)/C=C\[C@@H](C=O)[C@H]1CO1:

Energy above the relaxed shape: 1.840 eV

22
positions, forces
C 2.666 0.571 -1.890 -0.526 1.744 -0.763
S 2.046 -0.275 -0.516 -0.690 -2.345 -3.755
O 1.703 0.598 0.482 -1.049 3.354 3.503
O 2.880 -1.367 -0.251 1.602 -1.669 0.582
C 0.606 -0.968 -1.225 -4.826 0.372 1.738
C -0.753 -0.751 -0.803 4.574 1.152 -0.468
C -1.250 0.333 0.154 3.687 -2.662 1.136
C -2.406 0.969 -0.349 -5.285 2.666 -2.338
O -2.951 0.768 -1.488 2.074 0.666 4.093
C -1.488 -0.354 1.513 -1.792 1.391 -2.909
C -0.715 -0.262 2.639 6.571 0.759 3.660
O -1.830 0.513 2.584 -1.540 1.795 0.380
H 1.905 1.384 -2.121 1.006 -1.043 0.069
H 3.611 1.055 -1.612 -0.146 -0.277 -0.128
H 2.776 -0.132 -2.726 0.050 0.332 0.299
H 0.740 -1.802 -1.879 0.408 -0.285 -0.395
H -1.528 -1.318 -1.237 -0.537 -0.767 -0.573
H -0.434 1.037 0.405 -0.520 0.049 -0.448
H -2.892 1.765 0.458 0.918 -1.756 -2.059
H -2.171 -1.102 1.564 -1.800 -2.469 -0.837
H 0.299 0.339 2.570 -1.985 -1.282 0.099
H -0.672 -1.017 3.453 -0.192 0.276 -0.885

N#CCCC(N)(O)O:

Energy above the relaxed shape: 2.503 eV

16
positions, forces
N -1.845 2.196 -0.054 -0.277 -0.041 -0.249
C -1.772 1.068 0.195 0.470 3.482 -0.046
C -1.568 -0.229 0.614 2.877 -2.102 3.524
C -0.552 -1.005 -0.165 1.321 3.052 -3.580
C 0.807 -0.395 -0.223 3.154 5.105 3.319
N 1.103 0.937 -0.873 -1.048 -1.123 2.839
O 1.170 -0.049 1.354 -8.320 -4.224 -2.558
O 1.749 -1.152 -0.686 1.528 -4.016 -1.172
H -2.418 -0.691 0.308 -3.004 -1.839 0.349
H -1.242 -0.348 1.791 -1.332 0.567 -2.965
H -0.742 -0.932 -1.295 -0.574 -0.853 1.450
H -0.432 -1.953 0.192 -0.031 -2.601 0.663
H 0.862 0.922 -1.830 -0.603 0.069 -1.106
H 0.526 1.567 -0.335 0.045 0.764 -0.630
H 1.934 0.337 1.428 6.713 3.400 -0.039
H 2.608 -0.722 -0.815 -0.916 0.359 0.202

CC(=O)OCC(=O)N(C)CC(F)(F)F:

Energy above the relaxed shape: 6.911 eV

24
positions, forces
C -0.977 -2.889 3.081 2.605 20.944 3.805
C -0.148 -2.300 1.959 -1.420 3.904 6.937
O 0.048 -2.871 1.011 1.724 -3.131 -6.638
O 0.378 -0.947 2.228 -0.994 -2.986 -2.121
C 0.905 -0.498 0.944 -1.271 5.197 4.669
C -0.218 0.061 0.055 6.921 -0.138 -2.583
O -1.327 -0.093 0.268 -6.578 -0.589 1.833
N 0.223 0.522 -1.198 1.633 1.795 -0.662
C 1.642 0.987 -1.455 2.146 -4.999 0.535
C -0.818 1.113 -2.111 19.298 8.381 -2.255
C -0.914 2.572 -2.049 1.251 -0.291 2.271
F -1.145 2.935 -0.788 -0.608 0.613 0.419
F 0.155 3.302 -2.412 -0.057 -0.572 -0.444
F -1.894 2.836 -2.816 -2.491 1.929 -1.733
H -1.870 -2.081 3.143 1.239 -2.454 -0.509
H -0.480 -2.460 4.007 -0.330 -1.695 -0.628
H -1.130 -3.713 2.929 -3.226 -15.662 -2.188
H 1.557 -1.113 0.523 2.143 -3.170 -2.054
H 1.585 0.301 1.398 -0.912 -0.281 -1.276
H 1.985 0.880 -2.571 -1.177 1.078 2.116
H 2.029 1.752 -0.800 -0.458 1.107 -0.706
H 2.435 0.094 -1.009 -2.300 1.818 -1.143
H -1.477 0.674 -1.900 -17.516 -10.071 4.774
H -0.449 0.902 -3.046 0.380 -0.723 -2.419

FCc1ccc(CF)[nH]1:

Energy above the relaxed shape: 0.322 eV

16
positions, forces
F -3.041 -0.255 -0.984 -0.023 -0.011 -0.029
C -2.453 0.605 -0.054 -0.031 0.045 -0.072
C -1.078 0.174 0.269 -0.010 -0.537 1.746
C -0.588 -0.316 1.517 3.658 1.186 -6.703
C 0.833 -0.548 1.217 -1.208 0.020 0.850
C 1.098 -0.226 -0.095 -0.262 -0.046 0.385
C 2.354 -0.311 -0.867 0.030 -0.011 0.028
F 2.780 0.957 -1.268 -0.016 -0.011 0.004
N -0.071 0.213 -0.657 -0.202 -0.108 0.503
H -2.477 1.601 -0.497 -0.018 0.026 -0.014
H -3.064 0.595 0.846 0.018 -0.002 -0.021
H -1.091 -0.454 2.359 -1.998 -0.543 3.333
H 1.555 -0.919 1.924 0.126 -0.018 -0.040
H 2.236 -0.899 -1.779 -0.007 0.010 0.008
H 3.136 -0.750 -0.253 -0.003 -0.003 -0.001
H -0.172 0.522 -1.607 -0.055 0.006 0.026